# Electron affinities of radicals, calculated (gas phase, 298.15 K, ±2 kJ/mol)

radical,anion,electron affinity (kJ/mol)
[NH]C(=O)C(N)C(=O)OCCO,[NH-]C(=O)C(N)C(=O)OCCO,366.4
N[C](C(N)=O)C(=O)OCCO,NC(=O)[C-](N)C(=O)OCCO,178.7
[NH]C(C(N)=O)C(=O)OCCO,[NH-]C(C(N)=O)C(=O)OCCO,227.5
NC(=O)C(N)C(=O)OCC[O],NC(=O)C(N)C(=O)OCC[O-],268.1
[C]#CCC(CN)c1ccc(F)cc1,[C-]#CCC(CN)c1ccc(F)cc1,320.1
C#CCC(C[NH])c1ccc(F)cc1,C#CCC(C[NH-])c1ccc(F)cc1,126.1